# Geometry, computed (isolated molecules, Å, at the energy minimum)

21
C8H9NOS2
N 0.82 0.72 -0.12
C -0.64 -1.25 0.09
H 2.75 2.82 1.39
C -0.45 0.12 -0.11
C -1.55 0.96 -0.30
H 0.84 1.72 -0.24
H 0.22 -1.88 0.23
C 2.04 0.13 0.01
C -1.93 -1.76 0.08
S 2.98 2.84 0.07
H 4.00 0.70 0.56
H -1.39 2.02 -0.45
O 2.23 -1.06 0.19
C -2.83 0.43 -0.30
H -3.68 1.09 -0.45
H -0.97 -3.84 0.50
C -3.03 -0.93 -0.11
C 3.24 1.06 -0.12
H -4.03 -1.34 -0.11
H 3.63 0.93 -1.13
S -2.24 -3.48 0.31

Structure: O=C(CS)Nc1cccc(S)c1

24
C9H7F3N2O3
C 0.54 -1.08 -0.37
O -0.78 2.84 0.84
H 2.69 1.65 -2.03
F 0.84 -3.67 -1.17
C -2.39 1.74 2.16
H 3.15 -0.74 -2.51
H -2.90 2.70 2.10
C 1.07 1.26 -0.70
C 1.86 -2.88 -1.49
C -1.23 1.76 1.17
H -0.07 -1.84 0.09
H -2.01 1.57 3.16
O -3.04 -0.49 2.02
C 2.35 -0.46 -1.84
N -3.41 0.68 1.93
O -4.54 1.03 1.66
N -0.77 0.55 0.78
F 2.15 -3.10 -2.77
C 1.56 -1.43 -1.23
H 0.88 2.29 -0.50
C 0.29 0.27 -0.10
H -1.26 -0.25 1.16
C 2.09 0.88 -1.57
F 2.92 -3.29 -0.78

Structure: O=C(C[N+](=O)[O-])Nc1cccc(C(F)(F)F)c1